**Conformers (computed, isolated molecules, atoms numbered as in the SMILES, hydrogens last, from a machine-learned potential, ±0.4 kJ/mol)**

CC(=O)C1=CCC[C@H]1CC#N:

conformer,shape,energy above the lowest (kJ/mol)
1,C1-C2-C4-C5 3°; C7-C8-C9-C10 55°,0.00
2,C1-C2-C4-C5 6°; C7-C8-C9-C10 -64°,4.66
3,C1-C2-C4-C5 -10°; C7-C8-C9-C10 -58°,5.49
4,C1-C2-C4-C5 -18°; C7-C8-C9-C10 164°,17.09
5,C1-C2-C4-C5 165°; C7-C8-C9-C10 52°,20.32

CC(=O)C1=CCC[C@H]1CCl:

conformer,shape,energy above the lowest (kJ/mol)
1,C1-C2-C4-C5 1°; C7-C8-C9-Cl10 57°,0.00
2,C1-C2-C4-C5 -13°; C7-C8-C9-Cl10 64°,2.13
3,C1-C2-C4-C5 -9°; C7-C8-C9-Cl10 -60°,4.91
4,C1-C2-C4-C5 -23°; C7-C8-C9-Cl10 171°,15.31
5,C1-C2-C4-C5 174°; C7-C8-C9-Cl10 57°,18.16

CC(=O)C1=CCC[C@H]1[S@](C)=O:

conformer,shape,energy above the lowest (kJ/mol)
1,C1-C2-C4-C5 -7°; C7-C8-S9-C10 171°,0.00
2,C1-C2-C4-C5 0°; C7-C8-S9-C10 62°,9.37
3,C1-C2-C4-C5 -28°; C7-C8-S9-C10 -97°,11.88
4,C1-C2-C4-C5 164°; C7-C8-S9-C10 58°,13.55

CC(=O)[C@H]1CCC=C1C=O:

conformer,shape,energy above the lowest (kJ/mol)
1,C1-C2-C4-C5 149°; C7-C8-C9-O10 179°,0.00
2,C1-C2-C4-C5 -100°; C7-C8-C9-O10 174°,9.78
3,C1-C2-C4-C5 -37°; C7-C8-C9-O10 -4°,19.54

CC(=O)[C@H]1CCC=C1S:

conformer,shape,energy above the lowest (kJ/mol)
1,C1-C2-C4-C5 75°; C7-C8-S9-H19 139°,0.00
2,C1-C2-C4-C5 -51°; C7-C8-S9-H19 176°,1.04
3,C1-C2-C4-C5 -71°; C7-C8-S9-H19 3°,4.05
4,C1-C2-C4-C5 163°; C7-C8-S9-H19 3°,4.09
5,C1-C2-C4-C5 75°; C7-C8-S9-H19 124°,5.23

CC(=O)[C@H]1CCC=C1S(C)(=O)=O:

conformer,shape,energy above the lowest (kJ/mol)
1,C1-C2-C4-C5 88°; C7-C8-S9-C10 85°,0.00
2,C1-C2-C4-C5 133°; C7-C8-S9-C10 -109°,2.95
3,C1-C2-C4-C5 -72°; C7-C8-S9-C10 -120°,3.48